Conformers (computed, gas phase, atoms numbered as in the SMILES, hydrogens last, ±0.1 kcal/mol)

C=CN(C)c1cccc2nncc(C)c12:

conformer,shape,energy above the lowest (kcal/mol)
1,C1-C2-N3-C4 8°; C2-N3-C5-C6 -42°,0.00
2,C1-C2-N3-C4 -153°; C2-N3-C5-C6 -91°,1.05

C=CN(C)c1nc(OC(F)(F)F)ns1:

conformer,shape,energy above the lowest (kcal/mol)
1,C1-C2-N3-C4 1°; C2-N3-C5-N6 -179°; N6-C7-O8-C9 -178°; C7-O8-C9-F10 -62°,0.00
2,C1-C2-N3-C4 1°; C2-N3-C5-N6 -5°; N6-C7-O8-C9 178°; C7-O8-C9-F10 62°,0.34
3,C1-C2-N3-C4 2°; C2-N3-C5-N6 -179°; N6-C7-O8-C9 -1°; C7-O8-C9-F10 -180°,0.62
4,C1-C2-N3-C4 1°; C2-N3-C5-N6 -4°; N6-C7-O8-C9 -5°; C7-O8-C9-F10 64°,0.94
5,C1-C2-N3-C4 -180°; C2-N3-C5-N6 0°; N6-C7-O8-C9 -180°; C7-O8-C9-F10 180°,3.12

C=CN(C)c1nnoc1C(=O)Nc1ncns1:

conformer,shape,energy above the lowest (kcal/mol)
1,C1-C2-N3-C4 1°; C2-N3-C5-N6 163°; O8-C9-C10-O11 178°; C9-C10-N12-C13 179°; C10-N12-C13-N14 -180°,0.00
2,C1-C2-N3-C4 -4°; C2-N3-C5-N6 25°; O8-C9-C10-O11 -173°; C9-C10-N12-C13 -178°; C10-N12-C13-N14 180°,0.01
3,C1-C2-N3-C4 -147°; C2-N3-C5-N6 -94°; O8-C9-C10-O11 5°; C9-C10-N12-C13 -180°; C10-N12-C13-N14 -180°,2.85
4,C1-C2-N3-C4 11°; C2-N3-C5-N6 -51°; O8-C9-C10-O11 -6°; C9-C10-N12-C13 179°; C10-N12-C13-N14 -179°,2.99
5,C1-C2-N3-C4 -159°; C2-N3-C5-N6 44°; O8-C9-C10-O11 -171°; C9-C10-N12-C13 -178°; C10-N12-C13-N14 180°,3.27

C=CN(C[C@H](O)S)S(=O)(=O)c1cnno1:

conformer,shape,energy above the lowest (kcal/mol)
1,C1-C2-N3-C4 -4°; C2-N3-C4-C5 -74°; N3-C4-C5-O6 -67°; C4-C5-O6-H22 -179°; C4-C5-S7-H23 57°,0.00
2,C1-C2-N3-C4 -1°; C2-N3-C4-C5 79°; N3-C4-C5-O6 -175°; C4-C5-O6-H22 -164°; C4-C5-S7-H23 48°,1.30
3,C1-C2-N3-C4 -11°; C2-N3-C4-C5 99°; N3-C4-C5-O6 -51°; C4-C5-O6-H22 -176°; C4-C5-S7-H23 60°,1.74
4,C1-C2-N3-C4 3°; C2-N3-C4-C5 -104°; N3-C4-C5-O6 175°; C4-C5-O6-H22 -179°; C4-C5-S7-H23 59°,2.43
5,C1-C2-N3-C4 -14°; C2-N3-C4-C5 101°; N3-C4-C5-O6 -62°; C4-C5-O6-H22 62°; C4-C5-S7-H23 -72°,4.20